## Conformers, computed (isolated molecules, atoms numbered as in the SMILES, hydrogens last, from a machine-learned potential, ±0.1 kcal/mol)

### ClC[C@@H]1O[C@@H]1Cl

conformer,shape,energy above the lowest (kcal/mol)
1,Cl1-C2-C3-O4 164°,0.00
2,Cl1-C2-C3-O4 -84°,0.65

10
ClC[C@@H]1O[C@@H]1Cl conformer 1, 0.00 kcal/mol
Cl -0.946 2.177 -0.629
C 0.385 1.162 -0.018
C -0.198 -0.082 0.571
O 0.733 -1.161 0.792
C -0.264 -1.332 -0.176
Cl 0.255 -1.425 -1.844
H 1.047 0.935 -0.846
H 0.913 1.736 0.738
H -0.910 0.068 1.374
H -1.014 -2.079 0.037

10
ClC[C@@H]1O[C@@H]1Cl conformer 2, 0.65 kcal/mol
Cl 1.583 -1.378 -1.661
C 0.977 -0.687 -0.133
C -0.434 -0.230 -0.304
O -0.623 1.087 -0.857
C -0.980 0.877 0.476
Cl -0.024 1.690 1.702
H 1.034 -1.469 0.619
H 1.625 0.138 0.137
H -1.124 -0.972 -0.689
H -2.033 0.943 0.709

### ClC[C@@H]1O[C@@H]1Oc1ccccc1

conformer,shape,energy above the lowest (kcal/mol)
1,Cl1-C2-C3-O4 167°; O4-C5-O6-C7 85°; C5-O6-C7-C8 160°,0.00
2,Cl1-C2-C3-O4 -84°; O4-C5-O6-C7 87°; C5-O6-C7-C8 161°,0.55
3,Cl1-C2-C3-O4 168°; O4-C5-O6-C7 -175°; C5-O6-C7-C8 23°,1.41

### ClC[C@@H]1O[C@@H]1c1ccccc1

conformer,shape,energy above the lowest (kcal/mol)
1,Cl1-C2-C3-O4 165°; O4-C5-C6-C7 -175°,0.00
2,Cl1-C2-C3-O4 -77°; O4-C5-C6-C7 1°,0.71

### ClC[C@@H]1O[C@H]1c1ccccc1

conformer,shape,energy above the lowest (kcal/mol)
1,Cl1-C2-C3-O4 160°; O4-C5-C6-C7 -163°,0.00
2,Cl1-C2-C3-O4 -81°; O4-C5-C6-C7 20°,0.41

### Clc1ccc([C@@H]2O[C@@H]2Cc2ccccc2)cc1

conformer,shape,energy above the lowest (kcal/mol)
1,C4-C5-C6-O7 -179°; O7-C8-C9-C10 -162°; C8-C9-C10-C11 98°,0.00
2,C4-C5-C6-O7 180°; O7-C8-C9-C10 -157°; C8-C9-C10-C11 100°,0.01
3,C4-C5-C6-O7 4°; O7-C8-C9-C10 -169°; C8-C9-C10-C11 79°,0.19

### Clc1ccc([C@@H]2O[C@H]2Cc2ccccc2)cc1

conformer,shape,energy above the lowest (kcal/mol)
1,C4-C5-C6-O7 18°; O7-C8-C9-C10 -81°; C8-C9-C10-C11 60°,0.00
2,C4-C5-C6-O7 16°; O7-C8-C9-C10 162°; C8-C9-C10-C11 87°,0.00
3,C4-C5-C6-O7 16°; O7-C8-C9-C10 158°; C8-C9-C10-C11 82°,0.05
4,C4-C5-C6-O7 11°; O7-C8-C9-C10 146°; C8-C9-C10-C11 -151°,1.27